# Conformers (computed, gas phase, atoms numbered as in the SMILES, hydrogens last, ±0.1 kcal/mol)

## C=C/C=C(/C(=O)CF)[S@@](C)=O

conformer	shape	ΔE (kcal/mol)
1	C1-C2-C3-C4 177°; C3-C4-C5-O6 164°; C4-C5-C7-F8 -41°; C3-C4-S9-C10 -101°	0.00
2	C1-C2-C3-C4 178°; C3-C4-C5-O6 -173°; C4-C5-C7-F8 50°; C3-C4-S9-C10 -114°	0.10
3	C1-C2-C3-C4 -174°; C3-C4-C5-O6 30°; C4-C5-C7-F8 42°; C3-C4-S9-C10 86°	1.09
4	C1-C2-C3-C4 -175°; C3-C4-C5-O6 -52°; C4-C5-C7-F8 -27°; C3-C4-S9-C10 77°	2.63

## C[C@@H]1CNC[C@@H]1S(C)(=O)=O

conformer	shape	ΔE (kcal/mol)
1	C5-C6-S7-C8 58°	0.00
2	C5-C6-S7-C8 -63°	0.74
3	C5-C6-S7-C8 170°	0.79
4	C5-C6-S7-C8 71°	1.32
5	C5-C6-S7-C8 -63°	2.24

## C[C@@H]1CNC[C@H]1S(C)(=O)=O

conformer	shape	ΔE (kcal/mol)
1	C5-C6-S7-C8 176°	0.00
2	C5-C6-S7-C8 -174°	1.42
3	C5-C6-S7-C8 -60°	1.47
4	C5-C6-S7-C8 64°	2.55
5	C5-C6-S7-C8 -68°	2.58